Computed tautomers (isolated molecules, 298.15 K, ±0.6 kcal/mol)

tautomer A	tautomer B	ΔH (A to B) (kcal/mol)	ΔG (A to B) (kcal/mol)
CC(=O)NCS(=O)(=O)NCC(N)=O	C=C(O)NCS(=O)(=O)NCC(=N)O	40.4	40.6
CC(=O)NCS(=O)(=O)NCC(N)=O	CC(O)=NCS(=O)(=O)NCC(N)=O	13.6	14.0
CC(=O)NCS(=O)(=O)NCC(N)=O	CC(=O)NCS(=O)(=O)NCC(=N)O	15.2	15.0
CC(=O)NCS(=O)(=O)NCC(N)=O	C=C(O)NCS(=O)(=O)NC=C(N)O	50.0	50.5